Calculated electron affinities of radicals (gas phase, 298.15 K, ±0.5 kcal/mol):

radical: anion | electron affinity (kcal/mol)
[O]B(O)Cc1cnsc1: [O-]B(O)Cc1cnsc1 | 77.4
[O]B(O)Cc1ncns1: [O-]B(O)Cc1ncns1 | 85.4
[O]B(O)N1CCC1: [O-]B(O)N1CCC1 | 67.0
[O]B(O)N1CCCC1: [O-]B(O)N1CCCC1 | 65.6
[O]B(O)N1CCCSC1: [O-]B(O)N1CCCSC1 | 74.2
[O]B(O)Nc1nnno1: [O-]B(O)Nc1nnno1 | 94.3
OB(O)[N]c1nnno1: OB(O)[N-]c1nnno1 | 87.8
[O]B(O)Oc1cnns1: [O-]B(O)Oc1cnns1 | 104.1
[O]B(O)c1c[nH]nn1: [O-]B(O)c1c[nH]nn1 | 77.3
OB(O)C1=C[N]N=N1: OB(O)c1c[n-]nn1 | 88.1